**Bond dissociation enthalpy by substituent, computed (isolated molecules, 298.15 K, ±3 kJ/mol)**

substituent: molecule | product | bond dissociation enthalpy (kJ/mol)
formyl: O=CC(=O)CCC(=O)C(=O)O | O=[C]C=O + [CH2]CC(=O)C(=O)O | 352
H: O=CCCC(=O)C(=O)O | [CH]=O + [CH2]CC(=O)C(=O)O | 353
isopropenyl: C=C(C)C(=O)CCC(=O)C(=O)O | C=C(C)[C]=O + [CH2]CC(=O)C(=O)O | 356
4-chlorophenyl: O=C(O)C(=O)CCC(=O)c1ccc(Cl)cc1 | [CH2]CC(=O)C(=O)O + O=[C]c1ccc(Cl)cc1 | 359
2-hydroxyethyl: O=C(CCO)CCC(=O)C(=O)O | O=[C]CCO + [CH2]CC(=O)C(=O)O | 360
carboxy: O=C(O)C(=O)CCC(=O)C(=O)O | O=[C]C(=O)O + [CH2]CC(=O)C(=O)O | 363
cyano: N#CC(=O)CCC(=O)C(=O)O | N#C[C]=O + [CH2]CC(=O)C(=O)O | 366
acetoxy: CC(=O)OC(=O)CCC(=O)C(=O)O | CC(=O)O[C]=O + [CH2]CC(=O)C(=O)O | 377